# Computed vibrations of Cc1ccc(CN(C)C(=O)CC#N)cc1, C12H14N2O (isolated molecules, harmonic)

Frequencies (harmonic, cm-1): 24, 31, 37, 42, 79, 89, 121, 139, 184, 212, 264, 323, 330, 356, 364, 414, 417, 450, 473, 480, 575, 581, 650, 700, 716, 764, 780, 830, 855, 862, 938, 954, 964, 970, 995, 1008, 1029, 1043, 1065, 1128, 1145, 1153, 1203, 1205, 1231, 1245, 1248, 1302, 1312, 1333, 1352, 1387, 1418, 1444, 1456, 1464, 1481, 1493, 1496, 1503, 1507, 1538, 1555, 1625, 1666, 1727, 2299, 3040, 3040, 3054, 3074, 3106, 3107, 3128, 3137, 3147, 3163, 3169, 3170, 3182, 3187
Zero-point energy: 149.7 kcal/mol
Entropy at 298.15 K (vibrations below 60 cm^-1 counted as 60): 521.7 J/(mol K)
Rotational constants (GHz): 1.583, 0.275, 0.259